## Bond lengths and angles, computed (isolated molecules, atoms numbered as in the SMILES, hydrogens last)

### CN(C)[C@@H](Cl)OC(=O)[C@]1(NN)CCCCc2scnc21

| bond | length (Å) |
| --- | --- |
| C1-N2 | 1.454 |
| N2-C3 | 1.451 |
| N2-C4 | 1.388 |
| C4-Cl5 | 1.864 |
| C4-O6 | 1.402 |
| O6-C7 | 1.361 |
| C7=O8 | 1.198 |
| C7-C9 | 1.540 |
| C9-N10 | 1.460 |
| N10-N11 | 1.431 |
| C9-C12 | 1.533 |
| C12-C13 | 1.525 |
| C13-C14 | 1.528 |
| C14-C15 | 1.529 |
| C15-C16 | 1.501 |
| C16:S17 | 1.719 |
| S17:C18 | 1.714 |
| C18:N19 | 1.300 |
| N19:C20 | 1.379 |
| C20-C9 | 1.513 |
| C20:C16 | 1.369 |
| C1-H21 | 1.088 |
| C1-H22 | 1.095 |
| C1-H23 | 1.086 |
| C3-H24 | 1.088 |
| C3-H25 | 1.088 |
| C3-H26 | 1.096 |
| C4-H27 | 1.084 |
| N10-H28 | 1.015 |
| N11-H29 | 1.010 |
| N11-H30 | 1.015 |
| C12-H31 | 1.090 |
| C12-H32 | 1.088 |
| C13-H33 | 1.090 |
| C13-H34 | 1.093 |
| C14-H35 | 1.090 |
| C14-H36 | 1.091 |
| C15-H37 | 1.093 |
| C15-H38 | 1.090 |
| C18-H39 | 1.079 |

| angle | value (degrees) |
| --- | --- |
| C1-N2-C3 | 113.5 |
| C1-N2-C4 | 115.8 |
| C3-N2-C4 | 113.1 |
| N2-C4-Cl5 | 114.2 |
| N2-C4-O6 | 111.8 |
| Cl5-C4-O6 | 103.1 |
| C4-O6-C7 | 115.5 |
| O6-C7-O8 | 123.7 |
| O6-C7-C9 | 110.9 |
| O8-C7-C9 | 125.3 |
| C7-C9-N10 | 112.9 |
| C7-C9-C12 | 106.8 |
| C7-C9-C20 | 106.0 |
| N10-C9-C12 | 111.1 |

### CC(=O)[C@@H]1CCC[C@H](C(C)=O)N1

| bond | length (Å) |
| --- | --- |
| C1-C2 | 1.504 |
| C2=O3 | 1.212 |
| C2-C4 | 1.520 |
| C4-C5 | 1.531 |
| C5-C6 | 1.524 |
| C6-C7 | 1.526 |
| C7-C8 | 1.525 |
| C8-C9 | 1.519 |
| C9-C10 | 1.505 |
| C9=O11 | 1.211 |
| C8-N12 | 1.447 |
| N12-C4 | 1.453 |
| C1-H13 | 1.089 |
| C1-H14 | 1.085 |
| C1-H15 | 1.090 |
| C4-H16 | 1.100 |
| C5-H17 | 1.090 |
| C5-H18 | 1.093 |
| C6-H19 | 1.090 |
| C6-H20 | 1.094 |
| C7-H21 | 1.092 |
| C7-H22 | 1.090 |
| C8-H23 | 1.109 |
| C10-H24 | 1.091 |
| C10-H25 | 1.085 |
| C10-H26 | 1.089 |
| N12-H27 | 1.012 |

| angle | value (degrees) |
| --- | --- |
| C1-C2-O3 | 122.3 |
| C1-C2-C4 | 118.2 |
| O3-C2-C4 | 119.5 |
| C2-C4-C5 | 108.3 |
| C2-C4-N12 | 112.1 |
| C5-C4-N12 | 108.6 |
| C4-C5-C6 | 110.7 |
| C5-C6-C7 | 111.3 |
| C6-C7-C8 | 109.2 |
| C7-C8-C9 | 114.7 |
| C7-C8-N12 | 109.3 |
| C9-C8-N12 | 109.4 |
| C8-C9-C10 | 117.5 |
| C8-C9-O11 | 120.6 |

### C[C@@]1(Oc2ccccc2)CNCSC1

| bond | length (Å) |
| --- | --- |
| C1-C2 | 1.520 |
| C2-O3 | 1.440 |
| O3-C4 | 1.377 |
| C4:C5 | 1.392 |
| C5:C6 | 1.390 |
| C6:C7 | 1.391 |
| C7:C8 | 1.390 |
| C8:C9 | 1.391 |
| C2-C10 | 1.529 |
| C10-N11 | 1.452 |
| N11-C12 | 1.438 |
| C12-S13 | 1.828 |
| S13-C14 | 1.807 |
| C14-C2 | 1.531 |
| C9:C4 | 1.392 |
| C1-H15 | 1.090 |
| C1-H16 | 1.089 |
| C1-H17 | 1.090 |
| C5-H18 | 1.081 |
| C6-H19 | 1.081 |
| C7-H20 | 1.080 |
| C8-H21 | 1.081 |
| C9-H22 | 1.081 |
| C10-H23 | 1.090 |
| C10-H24 | 1.093 |
| N11-H25 | 1.013 |
| C12-H26 | 1.087 |
| C12-H27 | 1.091 |
| C14-H28 | 1.092 |
| C14-H29 | 1.090 |

| angle | value (degrees) |
| --- | --- |
| C1-C2-O3 | 111.2 |
| C1-C2-C10 | 109.7 |
| C1-C2-C14 | 109.2 |
| O3-C2-C10 | 103.4 |
| O3-C2-C14 | 112.3 |
| C10-C2-C14 | 110.9 |
| C2-O3-C4 | 118.0 |
| O3-C4-C5 | 119.2 |
| O3-C4-C9 | 120.4 |
| C5-C4-C9 | 120.2 |
| C4-C5-C6 | 119.8 |
| C5-C6-C7 | 120.3 |
| C6-C7-C8 | 119.6 |
| C7-C8-C9 | 120.5 |

### C#CC/C=C\O[C@@H](C=C)c1ccncc1

| bond | length (Å) |
| --- | --- |
| C1#C2 | 1.206 |
| C2-C3 | 1.465 |
| C3-C4 | 1.503 |
| C4=C5 | 1.330 |
| C5-O6 | 1.366 |
| O6-C7 | 1.427 |
| C7-C8 | 1.502 |
| C8=C9 | 1.330 |
| C7-C10 | 1.507 |
| C10:C11 | 1.390 |
| C11:C12 | 1.390 |
| C12:N13 | 1.336 |
| N13:C14 | 1.335 |
| C14:C15 | 1.389 |
| C15:C10 | 1.390 |
| C1-H16 | 1.061 |
| C3-H17 | 1.089 |
| C3-H18 | 1.091 |
| C4-H19 | 1.080 |
| C5-H20 | 1.085 |
| C7-H21 | 1.098 |
| C8-H22 | 1.083 |
| C9-H23 | 1.080 |
| C9-H24 | 1.081 |
| C11-H25 | 1.081 |
| C12-H26 | 1.082 |
| C14-H27 | 1.082 |
| C15-H28 | 1.082 |

| angle | value (degrees) |
| --- | --- |
| C1-C2-C3 | 178.6 |
| C2-C3-C4 | 111.7 |
| C3-C4-C5 | 123.4 |
| C4-C5-O6 | 121.8 |
| C5-O6-C7 | 113.8 |
| O6-C7-C8 | 105.9 |
| O6-C7-C10 | 111.6 |
| C8-C7-C10 | 113.8 |
| C7-C8-C9 | 125.4 |
| C7-C10-C11 | 121.5 |
| C7-C10-C15 | 120.6 |
| C11-C10-C15 | 117.9 |
| C10-C11-C12 | 118.7 |
| C11-C12-N13 | 124.0 |

### N#C[C@@H](O)[C@@H](O)CCl

| bond | length (Å) |
| --- | --- |
| N1#C2 | 1.156 |
| C2-C3 | 1.481 |
| C3-O4 | 1.401 |
| C3-C5 | 1.528 |
| C5-O6 | 1.410 |
| C5-C7 | 1.513 |
| C7-Cl8 | 1.785 |
| C3-H9 | 1.089 |
| O4-H10 | 0.964 |
| C5-H11 | 1.094 |
| O6-H12 | 0.962 |
| C7-H13 | 1.086 |
| C7-H14 | 1.087 |

| angle | value (degrees) |
| --- | --- |
| N1-C2-C3 | 178.3 |
| C2-C3-O4 | 111.6 |
| C2-C3-C5 | 110.6 |
| O4-C3-C5 | 110.6 |
| C3-C5-O6 | 105.2 |
| C3-C5-C7 | 112.4 |
| O6-C5-C7 | 112.0 |
| C5-C7-Cl8 | 109.2 |

### Cc1cc(/C=N/O)ccc1O[C@@]1(S(N)(=O)=O)CCCC[C@@H](NN)S1

| bond | length (Å) |
| --- | --- |
| C1-C2 | 1.500 |
| C2:C3 | 1.387 |
| C3:C4 | 1.399 |
| C4-C5 | 1.462 |
| C5=N6 | 1.277 |
| N6-O7 | 1.398 |
| C4:C8 | 1.393 |
| C8:C9 | 1.391 |
| C9:C10 | 1.386 |
| C10-O11 | 1.388 |
| O11-C12 | 1.416 |
| C12-S13 | 1.839 |
| S13-N14 | 1.628 |
| S13=O15 | 1.429 |
| S13=O16 | 1.429 |
| C12-C17 | 1.524 |
| C17-C18 | 1.532 |
| C18-C19 | 1.530 |
| C19-C20 | 1.525 |
| C20-C21 | 1.533 |
| C21-N22 | 1.434 |
| N22-N23 | 1.421 |
| C21-S24 | 1.864 |
| C10:C2 | 1.400 |
| S24-C12 | 1.828 |
| C1-H25 | 1.090 |
| C1-H26 | 1.087 |
| C1-H27 | 1.089 |
| C3-H28 | 1.081 |
| C5-H29 | 1.088 |
| O7-H30 | 0.960 |
| C8-H31 | 1.082 |
| C9-H32 | 1.080 |
| N14-H33 | 1.011 |
| N14-H34 | 1.012 |
| C17-H35 | 1.090 |
| C17-H36 | 1.090 |
| C18-H37 | 1.091 |
| C18-H38 | 1.093 |
| C19-H39 | 1.088 |
| C19-H40 | 1.092 |
| C20-H41 | 1.092 |
| C20-H42 | 1.093 |
| C21-H43 | 1.087 |
| N22-H44 | 1.011 |
| N23-H45 | 1.017 |
| N23-H46 | 1.011 |

| angle | value (degrees) |
| --- | --- |
| C1-C2-C3 | 121.6 |
| C1-C2-C10 | 120.5 |
| C3-C2-C10 | 117.8 |
| C2-C3-C4 | 121.5 |
| C3-C4-C5 | 122.0 |
| C3-C4-C8 | 119.1 |
| C5-C4-C8 | 118.9 |
| C4-C5-N6 | 121.0 |
| C5-N6-O7 | 110.3 |
| C4-C8-C9 | 120.6 |
| C8-C9-C10 | 119.0 |
| C9-C10-O11 | 121.4 |
| C9-C10-C2 | 121.9 |
| O11-C10-C2 | 116.5 |